## Vibrations, calculated (gas phase, harmonic)

### Cc1nnc(C(F)(F)Nc2nccc3ccncc23)o1, C12H9F2N5O

Harmonic vibrations (cm^-1): 26, 29, 54, 93, 106, 131, 140, 156, 182, 190, 245, 266, 301, 354, 380, 386, 396, 424, 431, 468, 496, 521, 532, 593, 612, 678, 691, 693, 707, 742, 781, 792, 811, 822, 828, 863, 929, 937, 972, 984, 996, 998, 1016, 1045, 1062, 1076, 1085, 1130, 1139, 1155, 1176, 1241, 1251, 1286, 1294, 1312, 1345, 1400, 1408, 1424, 1444, 1445, 1475, 1488, 1496, 1520, 1556, 1606, 1615, 1635, 1636, 1673, 3064, 3136, 3153, 3173, 3185, 3188, 3203, 3210, 3643
Zero-point energy: 130.3 kcal/mol
Entropy at 298.15 K (vibrations below 60 cm^-1 counted as 60): 535.8 J/(mol K)
Rotational constants (GHz): 0.686, 0.220, 0.193

### COC(=O)C[P@@](C[C@@H](C)CNO)c1nc(NO)oc1B(O)O, C10H19BN3O7P

Harmonic vibrations (cm^-1): 14, 17, 22, 28, 33, 38, 56, 74, 84, 105, 107, 122, 129, 147, 157, 173, 176, 193, 215, 242, 248, 276, 286, 308, 320, 332, 349, 365, 386, 395, 408, 418, 440, 496, 551, 555, 596, 609, 618, 637, 685, 706, 715, 729, 762, 789, 791, 822, 834, 860, 868, 888, 905, 921, 966, 1003, 1008, 1039, 1040, 1049, 1057, 1074, 1080, 1087, 1134, 1149, 1159, 1185, 1188, 1204, 1221, 1225, 1238, 1267, 1301, 1314, 1339, 1370, 1382, 1384, 1387, 1403, 1418, 1423, 1447, 1457, 1459, 1468, 1481, 1486, 1496, 1499, 1506, 1508, 1508, 1596, 1627, 1782, 3004, 3023, 3036, 3039, 3067, 3075, 3084, 3091, 3107, 3136, 3147, 3150, 3182, 3477, 3556, 3697, 3822, 3838, 3857
Zero-point energy: 202.7 kcal/mol
Entropy at 298.15 K (vibrations below 60 cm^-1 counted as 60): 711.6 J/(mol K)
Rotational constants (GHz): 0.256, 0.165, 0.137

### CC(=O)COC(=O)NCN(C)C, C7H14N2O3

Harmonic vibrations (cm^-1): 42, 44, 56, 80, 90, 112, 126, 231, 249, 274, 280, 317, 320, 348, 387, 415, 456, 469, 541, 582, 648, 710, 787, 832, 865, 875, 938, 979, 1049, 1071, 1082, 1100, 1117, 1126, 1187, 1201, 1223, 1242, 1269, 1304, 1313, 1335, 1390, 1411, 1428, 1447, 1460, 1475, 1477, 1486, 1495, 1499, 1510, 1514, 1521, 1562, 1794, 1803, 2948, 2961, 3004, 3044, 3066, 3077, 3085, 3092, 3114, 3121, 3126, 3142, 3166, 3640
Zero-point energy: 138.0 kcal/mol
Entropy at 298.15 K (vibrations below 60 cm^-1 counted as 60): 489.9 J/(mol K)
Rotational constants (GHz): 1.938, 0.484, 0.429

### O=C(Oc1cccc(CCO)c1)[C@@H]1CCSC1, C13H16O3S

Harmonic vibrations (cm^-1): 14, 31, 35, 57, 67, 91, 110, 149, 158, 167, 253, 275, 297, 319, 337, 416, 427, 446, 464, 482, 501, 528, 586, 627, 692, 701, 714, 732, 742, 793, 822, 855, 867, 898, 900, 906, 909, 929, 977, 990, 1001, 1010, 1021, 1039, 1053, 1077, 1089, 1106, 1122, 1163, 1178, 1184, 1193, 1210, 1228, 1241, 1254, 1272, 1305, 1319, 1323, 1336, 1342, 1361, 1393, 1400, 1418, 1478, 1484, 1488, 1499, 1510, 1512, 1528, 1639, 1660, 1804, 3016, 3047, 3053, 3061, 3067, 3070, 3099, 3105, 3116, 3133, 3138, 3179, 3198, 3201, 3214, 3798
Zero-point energy: 170.1 kcal/mol
Entropy at 298.15 K (vibrations below 60 cm^-1 counted as 60): 546.7 J/(mol K)
Rotational constants (GHz): 0.856, 0.195, 0.175